Computed enthalpies of isomers (gas phase, 298.15 K, machine-learned potential, ±0.5 kcal/mol)

C13H19BrClFN4O2:

isomer,relative enthalpy (kcal/mol)
CN[C@](O)(c1cnc(Br)nc1)[C@H]1CN[C@H](COC)C[C@]1(F)Cl,0.0
CN[C@](O)(c1cnc(Br)nc1)[C@H]1CN[C@H](COC)C[C@@]1(F)Cl,0.1
CN[C@](O)(c1cnc(Br)nc1)[C@H]1CN[C@@H](COC)C[C@@]1(F)Cl,3.7
CN[C@](O)(c1cnc(Br)nc1)[C@@H]1CN[C@H](COC)C[C@]1(F)Cl,5.6

C7H8N2O:

isomer,relative enthalpy (kcal/mol)
CC#CCN(C=O)CC#N,0.0
C#CCOC(=N)CCC#N,9.6
C#CCNC(=O)NCC#C,26.7

C7H10N2O2S:

isomer,relative enthalpy (kcal/mol)
N[C@H](O)C(=O)NCc1cccs1,0.0
C=C[C@H](S/C=C\C(N)=O)C(N)=O,9.2
CC(=O)NCC(=S)OCCC#N,13.1
NCNS(=O)(=O)c1ccccc1,15.6
CS(=O)(=O)c1cc(CN)ccn1,21.1
COCNC(=S)Nc1ccco1,32.3